Computed electron affinities of radicals (gas phase, 298.15 K, ±0.5 kcal/mol):

radical	anion	electron affinity (kcal/mol)
N#C[CH]CC(=S)OCN	N#C[CH-]CC(=S)OCN	50.4